Reaction enthalpies from bond strengths, computed (gas phase, 298.15 K, bond dissociation enthalpies in kJ/mol, ±1.8 kJ/mol)

CCNCF + hydrogen fluoride (F) → CCF + NCF
Broken: C-N in CCNCF 358.7, F-H in hydrogen fluoride (F) 570.3
Formed: C-F in CCF 473.2, N-H in NCF 435.1
ΔH = 929.0 - 908.3 = 20.7 kJ/mol

CCNCN + hydrogen sulfide (S) → NS + CCNC
Broken: N-C in CCNCN 337.3, S-H in hydrogen sulfide (S) 380.5
Formed: N-S in NS 278.6, C-H in CCNC 386.5
ΔH = 717.8 - 665.1 = 52.7 kJ/mol